Calculated conformers (gas phase, atoms numbered as in the SMILES, hydrogens last, ±0.1 kcal/mol)

Cc1cc(Cl)ccc1/C=N\[C@@H]1CCCS[C@@H]2CCC[C@H]2C1:

| conformer | shape | energy above the lowest (kcal/mol) |
| --- | --- | --- |
| 1 | C7-C8-C9-N10 57°; C9-N10-C11-C12 -114° | 0.00 |
| 2 | C7-C8-C9-N10 61°; C9-N10-C11-C12 -114° | 0.03 |
| 3 | C7-C8-C9-N10 -107°; C9-N10-C11-C12 -130° | 0.49 |
| 4 | C7-C8-C9-N10 63°; C9-N10-C11-C12 -121° | 1.44 |

Cc1cc(Cl)nc(C#N)c1SCC(=O)O[C@@H](O)Cl:

| conformer | shape | energy above the lowest (kcal/mol) |
| --- | --- | --- |
| 1 | C7-C10-S11-C12 -66°; C10-S11-C12-C13 -47°; S11-C12-C13-O14 -60°; C12-C13-O15-C16 -176°; C13-O15-C16-O17 -51°; hydrogen bond O17-H···O14 1.99 Å | 0.00 |
| 2 | C7-C10-S11-C12 -97°; C10-S11-C12-C13 62°; S11-C12-C13-O14 -93°; C12-C13-O15-C16 -171°; C13-O15-C16-O17 144°; hydrogen bond O17-H···N9 2.04 Å | 0.02 |
| 3 | C7-C10-S11-C12 107°; C10-S11-C12-C13 -91°; S11-C12-C13-O14 -124°; C12-C13-O15-C16 -175°; C13-O15-C16-O17 80°; hydrogen bond O17-H···N9 1.99 Å | 0.58 |
| 4 | C7-C10-S11-C12 65°; C10-S11-C12-C13 47°; S11-C12-C13-O14 67°; C12-C13-O15-C16 178°; C13-O15-C16-O17 156° | 0.60 |
| 5 | C7-C10-S11-C12 69°; C10-S11-C12-C13 64°; S11-C12-C13-O14 90°; C12-C13-O15-C16 177°; C13-O15-C16-O17 -50°; hydrogen bond O17-H···O14 2.00 Å | 1.08 |

Cc1cc(F)c(C[C@@H](O)OC(=O)CC(N)=O)c(COC(F)(F)F)n1:

| conformer | shape | energy above the lowest (kcal/mol) |
| --- | --- | --- |
| 1 | C4-C6-C7-C8 -88°; C6-C7-C8-O9 79°; C7-C8-O9-H32 -169°; C7-C8-O10-C11 172°; C8-O10-C11-O12 4°; hydrogen bond O9-H···O12 2.22 Å; hydrogen bond N15-H···O12 2.04 Å | 0.00 |
| 2 | C4-C6-C7-C8 86°; C6-C7-C8-O9 -53°; C7-C8-O9-H32 -170°; C7-C8-O10-C11 176°; C8-O10-C11-O12 0°; hydrogen bond O9-H···O12 2.16 Å; hydrogen bond N15-H···O12 2.00 Å | 0.54 |
| 3 | C4-C6-C7-C8 87°; C6-C7-C8-O9 173°; C7-C8-O9-H32 60°; C7-C8-O10-C11 -72°; C8-O10-C11-O12 -2°; hydrogen bond O9-H···O12 2.05 Å; hydrogen bond N15-H···O12 2.01 Å | 1.35 |
| 4 | C4-C6-C7-C8 119°; C6-C7-C8-O9 -164°; C7-C8-O9-H32 -170°; C7-C8-O10-C11 169°; C8-O10-C11-O12 13°; hydrogen bond O9-H···O12 2.24 Å | 2.25 |
| 5 | C4-C6-C7-C8 81°; C6-C7-C8-O9 65°; C7-C8-O9-H32 -172°; C7-C8-O10-C11 83°; C8-O10-C11-O12 0°; hydrogen bond N15-H···O12 2.03 Å | 3.44 |

Cc1cc(F)n(B(O)O)c1S(=O)(=O)Nc1nc[nH]n1:

| conformer | shape | energy above the lowest (kcal/mol) |
| --- | --- | --- |
| 1 | C4-N6-B7-O8 -116°; N6-B7-O8-H24 -13°; N6-B7-O9-H25 -176°; N6-C10-S11-O12 137°; C10-S11-N14-C15 45°; hydrogen bond O8-H···N16 1.82 Å | 0.00 |
| 2 | C4-N6-B7-O8 -22°; N6-B7-O8-H24 177°; N6-B7-O9-H25 -1°; N6-C10-S11-O12 -177°; C10-S11-N14-C15 -68°; hydrogen bond O9-H···O13 1.75 Å | 0.69 |
| 3 | C4-N6-B7-O8 163°; N6-B7-O8-H24 -7°; N6-B7-O9-H25 177°; N6-C10-S11-O12 -178°; C10-S11-N14-C15 -46°; hydrogen bond O8-H···O13 1.74 Å | 0.81 |
| 4 | C4-N6-B7-O8 142°; N6-B7-O8-H24 23°; N6-B7-O9-H25 170°; N6-C10-S11-O12 164°; C10-S11-N14-C15 46°; hydrogen bond O8-H···O13 1.77 Å | 0.98 |
| 5 | C4-N6-B7-O8 16°; N6-B7-O8-H24 -2°; N6-B7-O9-H25 11°; N6-C10-S11-O12 -50°; C10-S11-N14-C15 54°; hydrogen bond O9-H···O12 1.74 Å | 1.54 |